**Conformers (computed, isolated molecules, atoms numbered as in the SMILES, hydrogens last, ±0.1 kcal/mol)**

**C#C/C=C/OCC(=C)c1ccc(C(F)(F)F)cc1**

conformer,shape,energy above the lowest (kcal/mol)
1,C3-C4-O5-C6 0°; C4-O5-C6-C7 -178°; O5-C6-C7-C8 -126°; C6-C7-C9-C10 -153°; C11-C12-C13-F14 -134°,0.00
2,C3-C4-O5-C6 0°; C4-O5-C6-C7 179°; O5-C6-C7-C8 101°; C6-C7-C9-C10 -151°; C11-C12-C13-F14 -22°,0.10
3,C3-C4-O5-C6 -1°; C4-O5-C6-C7 -71°; O5-C6-C7-C8 142°; C6-C7-C9-C10 -33°; C11-C12-C13-F14 -166°,0.15
4,C3-C4-O5-C6 -1°; C4-O5-C6-C7 180°; O5-C6-C7-C8 -1°; C6-C7-C9-C10 -42°; C11-C12-C13-F14 -72°,0.36

**C=C[C@@H](S/C=C/[C@@H]1CO1)C1CCC1**

conformer,shape,energy above the lowest (kcal/mol)
1,C1-C2-C3-S4 116°; C2-C3-S4-C5 -65°; C3-S4-C5-C6 178°; C5-C6-C7-C8 68°; C2-C3-C10-C11 66°,0.00
2,C1-C2-C3-S4 115°; C2-C3-S4-C5 -63°; C3-S4-C5-C6 -152°; C5-C6-C7-C8 66°; C2-C3-C10-C11 51°,0.75
3,C1-C2-C3-S4 119°; C2-C3-S4-C5 71°; C3-S4-C5-C6 148°; C5-C6-C7-C8 73°; C2-C3-C10-C11 68°,1.35
4,C1-C2-C3-S4 117°; C2-C3-S4-C5 -62°; C3-S4-C5-C6 -156°; C5-C6-C7-C8 66°; C2-C3-C10-C11 -49°,1.47
5,C1-C2-C3-S4 118°; C2-C3-S4-C5 67°; C3-S4-C5-C6 175°; C5-C6-C7-C8 71°; C2-C3-C10-C11 68°,1.51

**C=C[C@@H](S/C=C/[C@H]1CO1)C1CCC1**

conformer,shape,energy above the lowest (kcal/mol)
1,C1-C2-C3-S4 -118°; C2-C3-S4-C5 65°; C3-S4-C5-C6 148°; C5-C6-C7-C8 155°; C2-C3-C10-C11 173°,0.00
2,C1-C2-C3-S4 115°; C2-C3-S4-C5 -66°; C3-S4-C5-C6 -151°; C5-C6-C7-C8 151°; C2-C3-C10-C11 -177°,0.81
3,C1-C2-C3-S4 118°; C2-C3-S4-C5 -168°; C3-S4-C5-C6 -145°; C5-C6-C7-C8 153°; C2-C3-C10-C11 64°,1.25
4,C1-C2-C3-S4 118°; C2-C3-S4-C5 72°; C3-S4-C5-C6 145°; C5-C6-C7-C8 -66°; C2-C3-C10-C11 68°,1.36
5,C1-C2-C3-S4 117°; C2-C3-S4-C5 67°; C3-S4-C5-C6 168°; C5-C6-C7-C8 158°; C2-C3-C10-C11 67°,1.75

**C=C[C@@H](S/C=C\[C@@H]1CO1)C1CCC1**

conformer,shape,energy above the lowest (kcal/mol)
1,C1-C2-C3-S4 117°; C2-C3-S4-C5 -65°; C3-S4-C5-C6 -153°; C5-C6-C7-C8 -143°; C2-C3-C10-C11 171°,0.00
2,C1-C2-C3-S4 117°; C2-C3-S4-C5 -63°; C3-S4-C5-C6 -156°; C5-C6-C7-C8 -141°; C2-C3-C10-C11 66°,0.03
3,C1-C2-C3-S4 116°; C2-C3-S4-C5 -63°; C3-S4-C5-C6 -149°; C5-C6-C7-C8 -142°; C2-C3-C10-C11 69°,0.90
4,C1-C2-C3-S4 115°; C2-C3-S4-C5 -68°; C3-S4-C5-C6 -152°; C5-C6-C7-C8 -141°; C2-C3-C10-C11 -70°,1.41
5,C1-C2-C3-S4 -116°; C2-C3-S4-C5 64°; C3-S4-C5-C6 150°; C5-C6-C7-C8 -61°; C2-C3-C10-C11 70°,2.80

**C=C[C@@H](S/C=C\[C@H]1CO1)C1CCC1**

conformer,shape,energy above the lowest (kcal/mol)
1,C1-C2-C3-S4 119°; C2-C3-S4-C5 -63°; C3-S4-C5-C6 157°; C5-C6-C7-C8 142°; C2-C3-C10-C11 67°,0.00
2,C1-C2-C3-S4 120°; C2-C3-S4-C5 -62°; C3-S4-C5-C6 163°; C5-C6-C7-C8 142°; C2-C3-C10-C11 68°,0.03
3,C1-C2-C3-S4 119°; C2-C3-S4-C5 -62°; C3-S4-C5-C6 157°; C5-C6-C7-C8 144°; C2-C3-C10-C11 54°,1.02
4,C1-C2-C3-S4 118°; C2-C3-S4-C5 -62°; C3-S4-C5-C6 -161°; C5-C6-C7-C8 64°; C2-C3-C10-C11 67°,1.22
5,C1-C2-C3-S4 114°; C2-C3-S4-C5 -63°; C3-S4-C5-C6 -64°; C5-C6-C7-C8 137°; C2-C3-C10-C11 171°,1.62

**C[C@@H](C=[N+]=[N-])CCCl**

conformer,shape,energy above the lowest (kcal/mol)
1,C1-C2-C3-N4 44°; C1-C2-C6-C7 -180°; C2-C6-C7-Cl8 -61°,0.00
2,C1-C2-C3-N4 84°; C1-C2-C6-C7 176°; C2-C6-C7-Cl8 -64°,0.05
3,C1-C2-C3-N4 33°; C1-C2-C6-C7 59°; C2-C6-C7-Cl8 60°,0.84
4,C1-C2-C3-N4 91°; C1-C2-C6-C7 175°; C2-C6-C7-Cl8 -176°,0.89
5,C1-C2-C3-N4 2°; C1-C2-C6-C7 64°; C2-C6-C7-Cl8 175°,1.59